Geometry (computed, gas phase, Å, at the energy minimum)

27
C9H11F3N2OS
C -1.459 0.679 -0.531
H -1.506 -1.410 -0.026
C 0.122 -0.497 1.056
C 2.961 1.116 0.833
N 1.673 0.187 -2.286
N 1.111 0.967 -3.229
F -2.126 -2.320 2.321
H -2.413 0.570 -1.047
F -3.701 -0.976 2.926
F -3.691 -1.821 0.944
C -1.281 -0.460 0.461
S 2.880 -0.661 0.541
O -2.237 -0.241 1.526
H -0.761 1.872 -3.325
H 2.389 1.405 1.710
C -0.095 1.253 -2.748
H 2.616 -0.139 -2.398
C 0.862 -0.018 -1.226
H 1.094 -1.898 -0.259
H 0.332 0.484 1.487
H -1.498 1.615 0.030
C 1.161 -0.834 -0.017
H 4.010 1.347 1.006
H 2.616 1.666 -0.040
C -0.306 0.663 -1.483
H 0.169 -1.233 1.856
C -2.921 -1.317 1.918

Structure: CS[C@H]1C[C@@H](OC(F)(F)F)Cc2cn[nH]c21